**Bond lengths and angles (computed, isolated molecules, atoms numbered as in the SMILES, hydrogens last)**

N#Cc1ccc(CC(=N)B(O)O)cc1:

bond: length (Å)
N1#C2: 1.158
C2-C3: 1.434
C3:C4: 1.396
C4:C5: 1.387
C5:C6: 1.395
C6-C7: 1.499
C7-C8: 1.518
C8=N9: 1.280
C8-B10: 1.587
B10-O11: 1.358
B10-O12: 1.351
C6:C13: 1.396
C13:C14: 1.387
C14:C3: 1.396

angle: value (degrees)
N1-C2-C3: 179.9
C2-C3-C4: 119.9
C2-C3-C14: 119.9
C4-C3-C14: 120.1
C3-C4-C5: 119.6
C4-C5-C6: 121.0
C5-C6-C7: 120.6
C5-C6-C13: 118.8
C7-C6-C13: 120.6
C6-C7-C8: 114.1
C7-C8-N9: 125.7
C7-C8-B10: 119.9
N9-C8-B10: 114.4
C8-B10-O11: 119.1

N#Cc1ccc(CC(=N)Br)cc1:

bond: length (Å)
N1#C2: 1.158
C2-C3: 1.434
C3:C4: 1.395
C4:C5: 1.388
C5:C6: 1.392
C6-C7: 1.508
C7-C8: 1.501
C8=N9: 1.253
C8-Br10: 1.937
C6:C11: 1.395
C11:C12: 1.385
C12:C3: 1.397

angle: value (degrees)
N1-C2-C3: 179.9
C2-C3-C4: 119.9
C2-C3-C12: 119.9
C4-C3-C12: 120.2
C3-C4-C5: 119.6
C4-C5-C6: 120.6
C5-C6-C7: 121.1
C5-C6-C11: 119.4
C7-C6-C11: 119.5
C6-C7-C8: 111.1
C7-C8-N9: 123.7
C7-C8-Br10: 113.1
N9-C8-Br10: 123.2
C6-C11-C12: 120.6

N#Cc1ccc(CC(=N)c2cccs2)cc1:

bond: length (Å)
N1#C2: 1.158
C2-C3: 1.434
C3:C4: 1.396
C4:C5: 1.387
C5:C6: 1.395
C6-C7: 1.499
C7-C8: 1.522
C8=N9: 1.276
C8-C10: 1.464
C10:C11: 1.374
C11:C12: 1.418
C12:C13: 1.368
C13:S14: 1.708
C6:C15: 1.395
C15:C16: 1.387
C16:C3: 1.396
S14:C10: 1.720

angle: value (degrees)
N1-C2-C3: 179.9
C2-C3-C4: 119.9
C2-C3-C16: 119.9
C4-C3-C16: 120.2
C3-C4-C5: 119.6
C4-C5-C6: 120.9
C5-C6-C7: 120.5
C5-C6-C15: 118.9
C7-C6-C15: 120.6
C6-C7-C8: 113.7
C7-C8-N9: 125.9
C7-C8-C10: 115.6
N9-C8-C10: 118.5
C8-C10-C11: 128.7

N=C(Br)CCCl:

bond: length (Å)
N1=C2: 1.251
C2-Br3: 1.944
C2-C4: 1.498
C4-C5: 1.516
C5-Cl6: 1.783

angle: value (degrees)
N1-C2-Br3: 122.7
N1-C2-C4: 123.8
Br3-C2-C4: 113.5
C2-C4-C5: 114.0
C4-C5-Cl6: 111.1

N=C(Br)CCO:

bond: length (Å)
N1=C2: 1.255
C2-Br3: 1.935
C2-C4: 1.496
C4-C5: 1.522
C5-O6: 1.410

angle: value (degrees)
N1-C2-Br3: 122.4
N1-C2-C4: 124.2
Br3-C2-C4: 113.3
C2-C4-C5: 112.3
C4-C5-O6: 112.6

N=C(Br)CCl:

bond: length (Å)
N1=C2: 1.253
C2-Br3: 1.924
C2-C4: 1.497
C4-Cl5: 1.777

angle: value (degrees)
N1-C2-Br3: 124.0
N1-C2-C4: 121.9
Br3-C2-C4: 114.1
C2-C4-Cl5: 111.0